Calculated geometry and vibrations (gas phase, Å, at the energy minimum)

CC#CCC(OC)(OC)C(=O)O, C8H12O4:

Harmonic vibrations (cm^-1): 8, 40, 55, 70, 99, 115, 169, 184, 195, 209, 214, 255, 291, 331, 376, 379, 415, 420, 496, 600, 676, 710, 740, 771, 805, 876, 1034, 1056, 1058, 1068, 1096, 1122, 1174, 1185, 1189, 1201, 1228, 1232, 1266, 1288, 1373, 1412, 1421, 1471, 1475, 1485, 1492, 1494, 1504, 1508, 1514, 1520, 1850, 2324, 3029, 3048, 3052, 3056, 3101, 3110, 3119, 3124, 3135, 3154, 3160, 3678
Zero-point energy: 5.288 eV
Entropy at 298.15 K (vibrations below 60 cm^-1 counted as 60): 498.9 J/(mol K)
Rotational constants (GHz): 1.567, 0.562, 0.535

24
CC#CCC(OC)(OC)C(=O)O C8H12O4
C 3.6896 0.2988 -1.4729
C 2.4540 -0.3234 -1.0069
C 1.4317 -0.8245 -0.6107
C 0.2174 -1.4713 -0.1209
C -0.8390 -0.5152 0.4394
O -1.5624 0.1901 -0.5481
C -0.8235 1.1066 -1.3523
O -0.1961 0.3356 1.3267
C -1.0639 1.1555 2.0990
C -1.9081 -1.3705 1.1748
O -1.6117 -2.1059 2.0717
O -3.1638 -1.2187 0.7486
H 3.4927 1.2864 -1.8869
H 4.3965 0.4096 -0.6529
H 4.1586 -0.3054 -2.2471
H -0.2496 -2.0579 -0.9137
H 0.4705 -2.1538 0.6897
H -1.5572 1.7647 -1.8078
H -0.1334 1.6827 -0.7394
H -0.2660 0.5809 -2.1244
H -0.4218 1.8136 2.6745
H -1.6656 0.5527 2.7814
H -1.7176 1.7500 1.4597
H -3.1311 -0.5807 0.0185

C=CCOC(=O)/C=C/C(F)(F)F, C7H7F3O2:

Harmonic vibrations (cm^-1): 27, 44, 74, 87, 112, 124, 170, 232, 285, 312, 363, 405, 433, 494, 562, 579, 636, 688, 737, 755, 867, 896, 920, 958, 964, 988, 1002, 1025, 1037, 1164, 1189, 1196, 1228, 1301, 1309, 1316, 1338, 1348, 1401, 1465, 1494, 1696, 1734, 1784, 3081, 3147, 3148, 3187, 3208, 3224, 3243
Zero-point energy: 3.656 eV
Entropy at 298.15 K (vibrations below 60 cm^-1 counted as 60): 461.4 J/(mol K)
Rotational constants (GHz): 2.704, 0.314, 0.310

19
C=CCOC(=O)/C=C/C(F)(F)F C7H7F3O2
C 2.1013 3.2691 0.8688
C 1.1998 2.3146 1.0880
C 1.5803 0.9006 1.3717
O 1.1219 0.0099 0.3271
C -0.1741 -0.3185 0.3869
O -0.9441 0.0798 1.2246
C -0.5261 -1.2455 -0.7179
C -1.7665 -1.7126 -0.8106
C -2.1943 -2.6593 -1.8815
F -3.2111 -2.1525 -2.5877
F -2.6188 -3.8129 -1.3529
F -1.2142 -2.9477 -2.7387
H 3.1613 3.0518 0.8734
H 1.8048 4.2915 0.6871
H 0.1410 2.5381 1.0830
H 1.1585 0.5599 2.3154
H 2.6596 0.7797 1.3791
H 0.2482 -1.5198 -1.4179
H -2.5275 -1.4263 -0.0978

N#CC[C@H](O)[C@@H]1CO1, C5H7NO2:

Harmonic vibrations (cm^-1): 74, 100, 141, 249, 274, 369, 372, 445, 511, 561, 651, 756, 853, 927, 954, 963, 1040, 1077, 1108, 1144, 1171, 1181, 1218, 1258, 1290, 1336, 1373, 1428, 1464, 1478, 1532, 2297, 3066, 3080, 3129, 3130, 3153, 3230, 3747
Zero-point energy: 3.232 eV
Entropy at 298.15 K (vibrations below 60 cm^-1 counted as 60): 367.8 J/(mol K)
Rotational constants (GHz): 3.743, 1.379, 1.132

15
N#CC[C@H](O)[C@@H]1CO1 C5H7NO2
N -2.7718 1.6921 -0.8930
C -2.1815 0.6996 -0.8398
C -1.3764 -0.5173 -0.7650
C 0.1248 -0.2004 -0.6819
O 0.8603 -1.3947 -0.7566
C 0.4396 0.5487 0.5918
C 1.7612 0.4753 1.1997
O 0.6709 -0.3148 1.7116
H -1.6761 -1.0914 0.1126
H -1.5596 -1.1259 -1.6480
H 0.4077 0.4088 -1.5409
H 0.8705 -1.7598 0.1373
H -0.1882 1.4057 0.8083
H 2.0832 1.2694 1.8584
H 2.5354 -0.0952 0.7055